# Calculated electron affinities of radicals (gas phase, 298.15 K, ±0.5 kcal/mol)

| radical | anion | electron affinity (kcal/mol) |
| --- | --- | --- |
| [C]#CCOC(=O)CC#C | [C-]#CCOC(=O)CC#C | 79.4 |
| C#C[CH]C(=O)OCC#C | C#C[CH-]C(=O)OCC#C | 51.4 |
| [C]#CCC(=O)OCC#C | [C-]#CCC(=O)OCC#C | 75.7 |
| [NH]Cc1cc[nH]n1 | [NH-]Cc1cc[nH]n1 | 18.7 |
| NCC1=N[N]C=C1 | NCc1cc[n-]n1 | 68.4 |
| [CH2]C(=O)CCC(C)(N)O | [CH2-]C(=O)CCC(C)(N)O | 57.1 |
| CC(=O)[CH]CC(C)(N)O | CC(=O)[CH-]CC(C)(N)O | 55.1 |
| CC(=O)CCC(C)([NH])O | CC(=O)CCC(C)([NH-])O | 40.5 |
| [C]#Cc1ccc(S)cn1 | [C-]#Cc1ccc(S)cn1 | 79.9 |
| C#Cc1ccc([S])cn1 | C#Cc1ccc([S-])cn1 | 65.1 |
| CC(C)(C)[N]C(N)=O | CC(C)(C)[N-]C(N)=O | 57.8 |
| CC(C)(C)NC([NH])=O | CC(C)(C)NC([NH-])=O | 59.0 |